Torsional profiles of O=c1cc(-c2ccco2)[nH]c(=O)[nH]1 (computed, isolated molecules, the rest relaxed at each angle, atoms numbered as in the SMILES, hydrogens last, from a machine-learned potential, ±0.004 eV)

C3-C4-C5-C6 angle (degrees): relative energy (eV)
0: 0.000
15: 0.007
30: 0.032
45: 0.077
60: 0.140
75: 0.204
90: 0.247
105: 0.234
120: 0.171
135: 0.107
150: 0.063
165: 0.043
180: 0.037
195: 0.043
210: 0.063
225: 0.107
240: 0.171
255: 0.234
270: 0.247
285: 0.204
300: 0.140
315: 0.077
330: 0.032
345: 0.007